Effects of one substituent (computed, gas phase, 298.15 K, from a machine-learned potential, ±1.9 kJ/mol)

Bond dissociation enthalpy:

substituent: molecule; product; bond dissociation enthalpy (kJ/mol)
mercapto: CC(=O)NCC(O)CS; CC(=O)NCC([O])CS + [H]; 449
benzyl: CC(=O)NCC(O)CCc1ccccc1; CC(=O)NCC([O])CCc1ccccc1 + [H]; 449
vinyl: C=CCC(O)CNC(C)=O; C=CCC([O])CNC(C)=O + [H]; 450
nitroamino: CC(=O)NCC(O)CN[N+](=O)[O-]; CC(=O)NCC([O])CN[N+](=O)[O-] + [H]; 451
acetoxy: CC(=O)NCC(O)COC(C)=O; CC(=O)NCC([O])COC(C)=O + [H]; 451
aminomethyl: CC(=O)NCC(O)CCN; CC(=O)NCC([O])CCN + [H]; 456
acetyl: CC(=O)CC(O)CNC(C)=O; CC(=O)CC([O])CNC(C)=O + [H]; 457
hydroxymethyl: CC(=O)NCC(O)CCO; CC(=O)NCC([O])CCO + [H]; 459
chloro: CC(=O)NCC(O)CCl; CC(=O)NCC([O])CCl + [H]; 459
trifluoromethyl: CC(=O)NCC(O)CC(F)(F)F; CC(=O)NCC([O])CC(F)(F)F + [H]; 460
nitro: CC(=O)NCC(O)C[N+](=O)[O-]; CC(=O)NCC([O])C[N+](=O)[O-] + [H]; 462
methylsulfonyl: CC(=O)NCC(O)CS(C)(=O)=O; CC(=O)NCC([O])CS(C)(=O)=O + [H]; 463

dimethylamino: CCC(=O)CN(C)C; [CH2]C + CN(C)C[C]=O; 344
bromo: CCC(=O)CBr; [CH2]C + O=[C]CBr; 348
vinyl: C=CCC(=O)CC; C=CC[C]=O + [CH2]C; 350
chloro: CCC(=O)CCl; [CH2]C + O=[C]CCl; 352
methylthio: CCC(=O)CSC; [CH2]C + CSC[C]=O; 354
trifluoromethyl: CCC(=O)CC(F)(F)F; [CH2]C + O=[C]CC(F)(F)F; 354
acetyl: CCC(=O)CC(C)=O; [CH2]C + CC(=O)C[C]=O; 355
2-furyl: CCC(=O)Cc1ccco1; [CH2]C + O=[C]Cc1ccco1; 356
ethynyl: C#CCC(=O)CC; C#CC[C]=O + [CH2]C; 356
fluoro: CCC(=O)CF; [CH2]C + O=[C]CF; 358
acetamido: CCC(=O)CNC(C)=O; [CH2]C + CC(=O)NC[C]=O; 362
methylsulfonyl: CCC(=O)CS(C)(=O)=O; [CH2]C + CS(=O)(=O)C[C]=O; 367

Deprotonation enthalpy:

substituent: molecule; product; deprotonation enthalpy (kJ/mol)
nitro: O=CCC(O)[N+](=O)[O-]; O=CC[C-](O)[N+](=O)[O-]; 1426
formyl: O=CCC(O)C=O; O=CC[C-](O)C=O; 1467
acetyl: CC(=O)C(O)CC=O; CC(=O)[C-](O)CC=O; 1483
carboxy: O=CCC(O)C(=O)O; O=CC[C-](O)C(=O)O; 1507
methylsulfonyl: CS(=O)(=O)C(O)CC=O; CS(=O)(=O)[C-](O)CC=O; 1515
methoxycarbonyl: COC(=O)C(O)CC=O; COC(=O)[C-](O)CC=O; 1518
carbamoyl: NC(=O)C(O)CC=O; NC(=O)[C-](O)CC=O; 1527
cyano: N#CC(O)CC=O; N#C[C-](O)CC=O; 1533